Bond dissociation enthalpies of CC(=O)Oc1cccnn1, calculated (gas phase, 298.15 K, from a machine-learned potential, ±0.5 kcal/mol):

bond: radicals formed, bond dissociation enthalpy (kcal/mol)
- C-H: CC(=O)Oc1[c]ccnn1 + [H], 112.5
- C-H: CC(=O)Oc1c[c]cnn1 + [H], 112.0
- C-H: CC(=O)Oc1cc[c]nn1 + [H], 109.7
- C-H: [CH2]C(=O)Oc1cccnn1 + [H], 98.6
- C-O: CC([O])=O + [c]1cccnn1, 98.5
- C-C: [CH3] + O=[C]Oc1cccnn1, 93.3
- C-O: C[C]=O + [O]c1cccnn1, 83.0